Bonds broken and formed, calculated (isolated molecules, 298.15 K, bond dissociation enthalpies in kJ/mol, ±3 kJ/mol):

COC(=O)C1CCC(S(C)(=O)=O)CC1 + N (ammonia) → CS(=O)(=O)C1CCC(N)CC1 + COC=O (methyl formate)
Broken: C-C in COC(=O)C1CCC(S(C)(=O)=O)CC1 388.7, N-H in N (ammonia) 448.6
Formed: C-N in CS(=O)(=O)C1CCC(N)CC1 364.3, C-H in COC=O (methyl formate) 415.9
ΔH = 837.3 - 780.2 = 57.1 kJ/mol